# Computed conformers (isolated molecules, atoms numbered as in the SMILES, hydrogens last, ±0.4 kJ/mol)

## CC(=O)N[C@H]1C[C@]([N+](=O)[O-])(C(F)(F)C#N)N1

| conformer | shape | ΔE (kJ/mol) |
| --- | --- | --- |
| 1 | C1-C2-N4-C5 175°; C2-N4-C5-C6 142°; C6-C7-N8-O9 -50°; C6-C7-C11-F12 -172° | 0.00 |
| 2 | C1-C2-N4-C5 -179°; C2-N4-C5-C6 -159°; C6-C7-N8-O9 133°; C6-C7-C11-F12 -170° | 1.26 |
| 3 | C1-C2-N4-C5 172°; C2-N4-C5-C6 159°; C6-C7-N8-O9 -36°; C6-C7-C11-F12 76° | 1.95 |
| 4 | C1-C2-N4-C5 176°; C2-N4-C5-C6 -161°; C6-C7-N8-O9 146°; C6-C7-C11-F12 80° | 2.54 |
| 5 | C1-C2-N4-C5 -179°; C2-N4-C5-C6 -160°; C6-C7-N8-O9 -58°; C6-C7-C11-F12 -58° | 4.67 |

## CC(=O)N[C@H]1C[C@@]([N+](=O)[O-])(C(F)(F)C#N)N1

| conformer | shape | ΔE (kJ/mol) |
| --- | --- | --- |
| 1 | C1-C2-N4-C5 170°; C2-N4-C5-C6 147°; C6-C7-N8-O9 58°; C6-C7-C11-F12 174° | 0.00 |
| 2 | C1-C2-N4-C5 175°; C2-N4-C5-C6 143°; C6-C7-N8-O9 57°; C6-C7-C11-F12 173° | 0.19 |
| 3 | C1-C2-N4-C5 175°; C2-N4-C5-C6 140°; C6-C7-N8-O9 -102°; C6-C7-C11-F12 63° | 4.10 |
| 4 | C1-C2-N4-C5 172°; C2-N4-C5-C6 141°; C6-C7-N8-O9 -135°; C6-C7-C11-F12 -77° | 4.74 |

## CC(=O)N[C@H]1C[C@H]([N+](=O)[O-])[C@H](NO)[C@H]1F

| conformer | shape | ΔE (kJ/mol) |
| --- | --- | --- |
| 1 | C1-C2-N4-C5 -171°; C2-N4-C5-C6 -59°; C6-C7-N8-O9 149°; C7-C11-N12-O13 -78°; C11-N12-O13-H26 119° | 0.00 |
| 2 | C1-C2-N4-C5 179°; C2-N4-C5-C6 76°; C6-C7-N8-O9 98°; C7-C11-N12-O13 51°; C11-N12-O13-H26 128°; hydrogen bond N12-H···O10 2.22 Å | 0.96 |
| 3 | C1-C2-N4-C5 180°; C2-N4-C5-C6 75°; C6-C7-N8-O9 97°; C7-C11-N12-O13 51°; C11-N12-O13-H26 128°; hydrogen bond N12-H···O10 2.22 Å | 1.07 |
| 4 | C1-C2-N4-C5 -178°; C2-N4-C5-C6 108°; C6-C7-N8-O9 -162°; C7-C11-N12-O13 -37°; C11-N12-O13-H26 -132°; hydrogen bond N12-H···O9 2.28 Å | 2.28 |
| 5 | C1-C2-N4-C5 176°; C2-N4-C5-C6 151°; C6-C7-N8-O9 -153°; C7-C11-N12-O13 -176°; C11-N12-O13-H26 126°; hydrogen bond N12-H···O9 2.21 Å | 3.43 |

## CC(=O)N[C@@H]1C[C@H]([N+](=O)[O-])C1

| conformer | shape | ΔE (kJ/mol) |
| --- | --- | --- |
| 1 | C1-C2-N4-C5 177°; C2-N4-C5-C6 -120°; C6-C7-N8-O9 130° | 0.00 |
| 2 | C1-C2-N4-C5 179°; C2-N4-C5-C6 -128°; C6-C7-N8-O9 132° | 1.89 |
| 3 | C1-C2-N4-C5 177°; C2-N4-C5-C6 -120°; C6-C7-N8-O9 126°; hydrogen bond N4-H···O10 2.29 Å | 2.00 |
| 4 | C1-C2-N4-C5 178°; C2-N4-C5-C6 54°; C6-C7-N8-O9 -144° | 6.08 |

## CC(=O)N[C@@H]1C[C@@H]([N+](=O)[O-])C1

| conformer | shape | ΔE (kJ/mol) |
| --- | --- | --- |
| 1 | C1-C2-N4-C5 179°; C2-N4-C5-C6 54°; C6-C7-N8-O9 -132° | 0.00 |
| 2 | C1-C2-N4-C5 173°; C2-N4-C5-C6 171°; C6-C7-N8-O9 -130° | 8.29 |
| 3 | C1-C2-N4-C5 175°; C2-N4-C5-C6 174°; C6-C7-N8-O9 -151° | 9.42 |
| 4 | C1-C2-N4-C5 -8°; C2-N4-C5-C6 -105°; C6-C7-N8-O9 49° | 14.77 |

## CC(=O)N[C@H]1C[C@H]([N+](=O)[O-])Cc2ccc(NO)cc21

| conformer | shape | ΔE (kJ/mol) |
| --- | --- | --- |
| 1 | C1-C2-N4-C5 176°; C2-N4-C5-C6 78°; C6-C7-N8-O9 -65°; C14-C15-N16-O17 157°; C15-N16-O17-H33 122° | 0.00 |
| 2 | C1-C2-N4-C5 178°; C2-N4-C5-C6 78°; C6-C7-N8-O9 122°; C14-C15-N16-O17 -28°; C15-N16-O17-H33 124° | 1.18 |
| 3 | C1-C2-N4-C5 177°; C2-N4-C5-C6 79°; C6-C7-N8-O9 122°; C14-C15-N16-O17 29°; C15-N16-O17-H33 -123° | 1.66 |
| 4 | C1-C2-N4-C5 -175°; C2-N4-C5-C6 -68°; C6-C7-N8-O9 2°; C14-C15-N16-O17 159°; C15-N16-O17-H33 123° | 7.63 |